Isomers of C11H20N4O6 (computed, gas phase, 298.15 K, machine-learned potential, ±0.3 kcal/mol)

| isomer | relative enthalpy (kcal/mol) |
| --- | --- |
| COC(=O)[C@H](CN1CC[C@@H]1[N+](=O)[O-])OCCNC(=O)CN | 0.2 |
| COC(=O)[C@H](CN1CC[C@H]1[N+](=O)[O-])OCCNC(=O)CN | 0.0 |